## Computed proton affinities of CC(=O)CC(=O)Oc1ccccc1 (isolated molecules, 298.15 K, ±2 kJ/mol)

ion formed,atom,proton affinity (kJ/mol)
CC(=O)CC(=[OH+])Oc1ccccc1,O,877